# Calculated bond strengths (gas phase, 298.15 K, from a machine-learned potential, ±0.5 kcal/mol)

## CC(=O)OC(C)(C)CF

bond: radicals formed | bond dissociation enthalpy (kcal/mol)
- C-C: [CH3] + CC(C)(CF)O[C]=O | 92.3
- C-O: C[C]=O + CC(C)([O])CF | 98.4
- C-O: CC([O])=O + C[C](C)CF | 87.4
- C-C: C[C](CF)OC(C)=O + [CH3] | 89.0
- C-C: C[C](C)OC(C)=O + [CH2]F | 89.8
- C-F: [CH2]C(C)(C)OC(C)=O + [F] | 112.5
- C-H: [CH2]C(=O)OC(C)(C)CF + [H] | 98.6
- C-H: [CH2]C(C)(CF)OC(C)=O + [H] | 102.7
- C-H: CC(=O)OC(C)(C)[CH]F + [H] | 99.5

## CC(=O)OC(C)(C)CN

- C-C: [CH3] + CC(C)(CN)O[C]=O | 91.6
- C-O: C[C]=O + CC(C)([O])CN | 98.2
- C-O: CC([O])=O + C[C](C)CN | 89.3
- C-C: C[C](CN)OC(C)=O + [CH3] | 89.5
- C-C: C[C](C)OC(C)=O + [CH2]N | 81.7
- C-N: [CH2]C(C)(C)OC(C)=O + [NH2] | 86.8
- C-H: [CH2]C(=O)OC(C)(C)CN + [H] | 98.5
- C-H: [CH2]C(C)(CN)OC(C)=O + [H] | 102.6
- C-H: CC(=O)OC(C)(C)[CH]N + [H] | 90.3
- N-H: CC(=O)OC(C)(C)C[NH] + [H] | 99.8

## CC(=O)OC(C)(C)CS

- C-C: [CH3] + CC(C)(CS)O[C]=O | 92.2
- C-O: C[C]=O + CC(C)([O])CS | 98.7
- C-O: CC([O])=O + C[C](C)CS | 86.8
- C-C: C[C](CS)OC(C)=O + [CH3] | 87.9
- C-C: C[C](C)OC(C)=O + [CH2]S | 82.6
- C-S: [CH2]C(C)(C)OC(C)=O + [SH] | 75.6
- C-H: [CH2]C(=O)OC(C)(C)CS + [H] | 98.5
- C-H: [CH2]C(C)(CS)OC(C)=O + [H] | 103.2
- C-H: CC(=O)OC(C)(C)[CH]S + [H] | 94.5
- S-H: CC(=O)OC(C)(C)C[S] + [H] | 87.0

## CC(=O)OCC(C)(C)C#N

- C-C: [CH3] + CC(C)(C#N)CO[C]=O | 95.6
- C-O: C[C]=O + CC(C)(C#N)C[O] | 99.1
- C-O: CC([O])=O + [CH2]C(C)(C)C#N | 89.8
- C-C: [CH2]OC(C)=O + C[C](C)C#N | 78.4
- C-C: C[C](C#N)COC(C)=O + [CH3] | 81.8
- C-C: C[C](C)COC(C)=O + [C]#N | 117.3
- C-H: [CH2]C(=O)OCC(C)(C)C#N + [H] | 98.6
- C-H: CC(=O)O[CH]C(C)(C)C#N + [H] | 98.9
- C-H: [CH2]C(C)(C#N)COC(C)=O + [H] | 103.7

## CC(=O)OCC(C)(C)C(C)=O

- C-C: [CH3] + CC(=O)C(C)(C)CO[C]=O | 95.1
- C-O: C[C]=O + CC(=O)C(C)(C)C[O] | 100.0
- C-O: CC([O])=O + [CH2]C(C)(C)C(C)=O | 89.7
- C-C: [CH2]OC(C)=O + C[C](C)C(C)=O | 77.9
- C-C: C[C](COC(C)=O)C(C)=O + [CH3] | 80.2
- C-C: C[C](C)COC(C)=O + C[C]=O | 80.6
- C-C: CC(=O)OCC(C)(C)[C]=O + [CH3] | 83.9
- C-H: [CH2]C(=O)OCC(C)(C)C(C)=O + [H] | 98.9
- C-H: CC(=O)O[CH]C(C)(C)C(C)=O + [H] | 98.3
- C-H: [CH2]C(C)(COC(C)=O)C(C)=O + [H] | 101.5
- C-H: [CH2]C(=O)C(C)(C)COC(C)=O + [H] | 96.8

## CC(=O)OCC(C)(C)C(F)(F)F

- C-C: [CH3] + CC(C)(CO[C]=O)C(F)(F)F | 94.7
- C-O: C[C]=O + CC(C)(C[O])C(F)(F)F | 98.8
- C-O: CC([O])=O + [CH2]C(C)(C)C(F)(F)F | 88.5
- C-C: [CH2]OC(C)=O + C[C](C)C(F)(F)F | 86.9
- C-C: C[C](COC(C)=O)C(F)(F)F + [CH3] | 89.2
- C-C: C[C](C)COC(C)=O + F[C](F)F | 97.5
- C-F: CC(=O)OCC(C)(C)[C](F)F + [F] | 127.1
- C-H: [CH2]C(=O)OCC(C)(C)C(F)(F)F + [H] | 98.9
- C-H: CC(=O)O[CH]C(C)(C)C(F)(F)F + [H] | 98.2
- C-H: [CH2]C(C)(COC(C)=O)C(F)(F)F + [H] | 103.4

## CC(=O)OCC(C)(C)C(N)=O

- C-C: [CH3] + CC(C)(CO[C]=O)C(N)=O | 95.3
- C-O: C[C]=O + CC(C)(C[O])C(N)=O | 99.1
- C-O: CC([O])=O + [CH2]C(C)(C)C(N)=O | 89.6
- C-C: [CH2]OC(C)=O + C[C](C)C(N)=O | 81.6
- C-C: C[C](COC(C)=O)C(N)=O + [CH3] | 81.1
- C-C: C[C](C)COC(C)=O + N[C]=O | 85.0
- C-N: CC(=O)OCC(C)(C)[C]=O + [NH2] | 98.7
- C-H: [CH2]C(=O)OCC(C)(C)C(N)=O + [H] | 98.6
- C-H: CC(=O)O[CH]C(C)(C)C(N)=O + [H] | 98.1
- C-H: [CH2]C(C)(COC(C)=O)C(N)=O + [H] | 102.3
- N-H: CC(=O)OCC(C)(C)C([NH])=O + [H] | 111.7

## CC(=O)OCC(C)(C)C1CC1

- C-C: [CH3] + CC(C)(CO[C]=O)C1CC1 | 93.7
- C-O: C[C]=O + CC(C)(C[O])C1CC1 | 99.6
- C-O: CC([O])=O + [CH2]C(C)(C)C1CC1 | 90.6
- C-C: [CH2]OC(C)=O + C[C](C)C1CC1 | 85.4
- C-C: C[C](COC(C)=O)C1CC1 + [CH3] | 85.0
- C-C: C[C](C)COC(C)=O + [CH]1CC1 | 96.0
- C-H: [CH2]C(=O)OCC(C)(C)C1CC1 + [H] | 98.7
- C-H: CC(=O)O[CH]C(C)(C)C1CC1 + [H] | 98.7
- C-H: [CH2]C(C)(COC(C)=O)C1CC1 + [H] | 102.3
- C-H: CC(=O)OCC(C)(C)[C]1CC1 + [H] | 105.9
- C-H: CC(=O)OCC(C)(C)C1[CH]C1 + [H] | 108.3